**Calculated electron affinities of radicals (isolated molecules, 298.15 K, from a machine-learned potential, ±0.4 kcal/mol)**

radical: anion, electron affinity (kcal/mol)
[O]CC=NCBr: [O-]CC=NCBr, 60.3